Conformers, calculated (isolated molecules, atoms numbered as in the SMILES, hydrogens last, from a machine-learned potential, ±0.1 kcal/mol):

CCc1ccc(C)o1:

conformer	shape	ΔE (kcal/mol)
1	C1-C2-C3-C4 0°	0.00
2	C1-C2-C3-C4 -115°	0.05

CCc1ccc(CN)o1:

conformer	shape	ΔE (kcal/mol)
1	C1-C2-C3-C4 3°; C5-C6-C7-N8 114°; C6-C7-N8-H19 59°	0.00
2	C1-C2-C3-C4 -115°; C5-C6-C7-N8 115°; C6-C7-N8-H19 60°	0.05
3	C1-C2-C3-C4 114°; C5-C6-C7-N8 109°; C6-C7-N8-H19 60°	0.07
4	C1-C2-C3-C4 114°; C5-C6-C7-N8 -15°; C6-C7-N8-H19 -68°	1.19